Computed proton affinities of C1CON(C2CC2)C1 (gas phase, 298.15 K, ±0.02 eV):

ion formed	atom	proton affinity (eV)
C1CO[NH+](C2CC2)C1	N	9.646